**Calculated enthalpies of isomers (gas phase, 298.15 K)**

**C4H9BO3 (±0.4 kcal/mol)**

| isomer | enthalpy above the lowest of these (kcal/mol) |
| --- | --- |
| CC(=O)CCB(O)O | 0.0 |
| O=CCCCB(O)O | 8.9 |

**C13H12N2O3 (±0.8 kcal/mol)**

| isomer | enthalpy above the lowest of these (kcal/mol) |
| --- | --- |
| COC(=O)c1ccc2ccc(NC(C)=O)cc2n1 | 0.0 |
| O=[N+]([O-])c1ccc(-c2cc(C3CCC3)no2)cc1 | 125.9 |

**C9H10O (±0.2 kcal/mol)**

| isomer | enthalpy above the lowest of these (kcal/mol) |
| --- | --- |
| C=C/C=C(\C)C(=O)C#CC | 0.0 |
| C=C/C=C(/C)C(=O)C#CC | 3.8 |

**C13H14N2O2 (±0.3 kcal/mol)**

| isomer | enthalpy above the lowest of these (kcal/mol) |
| --- | --- |
| O[C@H](Cc1ccncc1)[C@@H](O)c1ccncc1 | 0.0 |
| O[C@@H](Cc1ccncc1)[C@@H](O)c1ccncc1 | 0.6 |

**C10H13NOS (±0.2 kcal/mol)**

| isomer | enthalpy above the lowest of these (kcal/mol) |
| --- | --- |
| COc1ccc([C@@H]2C[N@@]2SC)cc1 | 0.0 |
| COc1ccc([C@@H]2C[N@]2SC)cc1 | 2.3 |

**C12H12O3 (±0.2 kcal/mol)**

| isomer | enthalpy above the lowest of these (kcal/mol) |
| --- | --- |
| O=CC(=O)/C=C/[C@@H](O)Cc1ccccc1 | 0.0 |
| O=CC(=O)/C=C\[C@@H](O)Cc1ccccc1 | 0.5 |

**C7H7NO2 (±0.2 kcal/mol)**

| isomer | enthalpy above the lowest of these (kcal/mol) |
| --- | --- |
| C=C(/C=C\C#CC)[N+](=O)[O-] | 0.0 |
| C=C(/C=C/C#CC)[N+](=O)[O-] | 0.6 |

**C9H20BN3O5S (±0.3 kcal/mol)**

| isomer | enthalpy above the lowest of these (kcal/mol) |
| --- | --- |
| CN(C)[C@@H]1[C@@H](B(O)O)CN[C@H]2OCC[C@]21S(N)(=O)=O | 0.0 |
| CN(C)[C@@H]1[C@@H](B(O)O)CN[C@@H]2OCC[C@@]21S(N)(=O)=O | 1.7 |
| CN(C)[C@@H]1[C@H](B(O)O)CN[C@@H]2OCC[C@@]21S(N)(=O)=O | 2.2 |
| CN(C)[C@@H]1[C@@H](B(O)O)CN[C@@H]2OCC[C@]21S(N)(=O)=O | 8.3 |